Effects of one substituent, computed (isolated molecules, 298.15 K, machine-learned potential, ±2 kJ/mol)

Deprotonation enthalpy

| substituent | molecule | product | deprotonation enthalpy (kJ/mol) |
| --- | --- | --- | --- |
| carbamoyl | CC(=O)c1cccc(S(=O)(=O)NCC(N)=O)c1 | CC(=O)c1cccc(S(=O)(=O)N[CH-]C(N)=O)c1 | 1449.4 |
| methoxycarbonyl | COC(=O)CNS(=O)(=O)c1cccc(C(C)=O)c1 | COC(=O)[CH-]NS(=O)(=O)c1cccc(C(C)=O)c1 | 1441.9 |
| cyano | CC(=O)c1cccc(S(=O)(=O)NCC#N)c1 | CC(=O)c1cccc(S(=O)(=O)N[CH-]C#N)c1 | 1446.6 |
| formyl | CC(=O)c1cccc(S(=O)(=O)NCC=O)c1 | CC(=O)c1cccc(S(=O)(=O)N[CH-]C=O)c1 | 1392.4 |
| carboxy | CC(=O)c1cccc(S(=O)(=O)NCC(=O)O)c1 | CC(=O)c1cccc(S(=O)(=O)N[CH-]C(=O)O)c1 | 1426.4 |
| methylsulfonyl | CC(=O)c1cccc(S(=O)(=O)NCS(C)(=O)=O)c1 | CC(=O)c1cccc(S(=O)(=O)N[CH-]S(C)(=O)=O)c1 | 1453.4 |
| nitro | CC(=O)c1cccc(S(=O)(=O)NC[N+](=O)[O-])c1 | CC(=O)c1cccc(S(=O)(=O)N[CH-][N+](=O)[O-])c1 | 1399.3 |
| acetyl | CC(=O)CNS(=O)(=O)c1cccc(C(C)=O)c1 | CC(=O)[CH-]NS(=O)(=O)c1cccc(C(C)=O)c1 | 1408.4 |

Proton affinity

| substituent | molecule | product | proton affinity (kJ/mol) |
| --- | --- | --- | --- |
| ethyl | CCCC(N)CC(=O)O | CCCC([NH3+])CC(=O)O | 948.8 |
| trifluoromethyl | NC(CC(=O)O)CC(F)(F)F | [NH3+]C(CC(=O)O)CC(F)(F)F | 916.4 |
| benzyl | NC(CCc1ccccc1)CC(=O)O | [NH3+]C(CCc1ccccc1)CC(=O)O | 970.8 |
| chloro | NC(CCl)CC(=O)O | [NH3+]C(CCl)CC(=O)O | 926.9 |
| aminomethyl | NCCC(N)CC(=O)O | NCCC([NH3+])CC(=O)O | 980.5 |
| fluoro | NC(CF)CC(=O)O | [NH3+]C(CF)CC(=O)O | 924.0 |
| isopropyl | CC(C)CC(N)CC(=O)O | CC(C)CC([NH3+])CC(=O)O | 950.5 |
| dimethylamino | CN(C)CC(N)CC(=O)O | CN(C)CC([NH3+])CC(=O)O | 962.7 |